# Torsional profiles of CC(=O)OC[SiH3], computed (isolated molecules, the rest relaxed at each angle, atoms numbered as in the SMILES, hydrogens last, machine-learned potential, ±0.1 kcal/mol)

C1-C2-O4-C5 angle (degrees): torsional energy (kcal/mol)
0: 7.9
30: 8.7
60: 10.9
90: 12.1
120: 9.1
150: 2.5
180: 0.0
210: 2.5
240: 9.1
270: 12.1
300: 10.9
330: 8.7